## Reaction energies, calculated (isolated molecules, 298.15 K, ±3 kJ/mol)

| reaction | reaction enthalpy (kJ/mol) | Gibbs energy of reaction (kJ/mol) |
| --- | --- | --- |
| NC(=O)C1CCCC(C(N)=O)N1 + C (methane) = CC1CCCC(C(N)=O)N1 + NC=O (formamide) | 30.0 | 21.2 |
| NC(=O)C1CCCC(C(N)=O)N1 + ClCl (chlorine) = NC(=O)C1CC(Cl)CC(C(N)=O)N1 + Cl (hydrogen chloride) | -127.6 | -126.1 |
| NC(=O)C1CCCC(Cl)N1 + ClCl (chlorine) = NC(=O)C1CC(Cl)CC(Cl)N1 + Cl (hydrogen chloride) | -115.8 | -112.8 |
| NC(=O)C1CCCC(Cl)N1 = NC(=O)C1CCC=CN1 + Cl (hydrogen chloride) | 63.0 | 16.6 |
| NC(=O)C1CCCC(S)N1 + ClCl (chlorine) = NC(=O)C1(Cl)CCCC(S)N1 + Cl (hydrogen chloride) | -127.2 | -124.6 |
| NC(=O)C1CCCC(S)N1 + O (water) = N (ammonia) + O=C(O)C1CCCC(S)N1 | 11.1 | 11.6 |
| NC(=O)C1CCCC([N+](=O)[O-])N1 + ClCl (chlorine) = NC(=O)C1(Cl)CCCC([N+](=O)[O-])N1 + Cl (hydrogen chloride) | -131.8 | -128.3 |
| NC(=O)C1CCCC([N+](=O)[O-])N1 + C (methane) = CC1CCCC([N+](=O)[O-])N1 + NC=O (formamide) | 20.8 | 11.2 |